# Computed isomers (gas phase, 298.15 K, from a machine-learned potential, ±0.03 eV)

## C12H16O3

| isomer | enthalpy above the lowest of these (eV) |
| --- | --- |
| CC(=O)CC(O)(O)Cc1ccc(C)cc1 | 0.000 |
| CC(=O)O[C@H](CCO)Cc1ccccc1 | 0.104 |
| CO[C@H](Cc1ccc(C)cc1)OC(C)=O | 0.344 |
| CO[C@H](CCc1ccccc1)OC(C)=O | 0.434 |
| CO[C@](O)(CCC(C)=O)c1ccccc1 | 0.632 |
| COc1ccc([C@H](O)CCC(C)=O)cc1 | 0.971 |
| C=CCC(O)(O)Cc1ccc(OC)cc1 | 1.237 |
| C=C(C)C[C@](O)(OC)Oc1ccccc1 | 1.395 |
| COc1ccc(CC(O)(O)C2CC2)cc1 | 1.524 |
| CC(=O)O[C@H](Cc1ccco1)C1CCC1 | 1.531 |
| CO[C@](O)(Cc1ccc(C)cc1)[C@H]1CO1 | 1.862 |
| C[C@H](CCCc1ccccc1)C(=O)OO | 2.462 |

## C12H11NO3

| isomer | enthalpy above the lowest of these (eV) |
| --- | --- |
| N#Cc1ccc(C[C@H](CC=O)C(=O)O)cc1 | 0.000 |
| N#Cc1ccc([C@H](CC=O)CC(=O)O)cc1 | 0.010 |
| CC(=O)O[C@H](C=O)Cc1ccc(C#N)cc1 | 0.345 |